Tautomers, computed (isolated molecules, 298.15 K, machine-learned potential, ±0.7 kcal/mol):

tautomer A: tautomer B | ΔH (A to B) (kcal/mol) | ΔG (A to B) (kcal/mol)
CC(CC(C)(C)C)OC(=O)Cc1ccccc1: CC(CC(C)(C)C)OC(O)=Cc1ccccc1 | 23.5 | 23.8